# Bond lengths and angles, calculated (isolated molecules, atoms numbered as in the SMILES, hydrogens last)

## CN(C)C(C)(C)CN

{"bond": "C1-N2", "length_angstrom": 1.454}
{"bond": "N2-C3", "length_angstrom": 1.456}
{"bond": "N2-C4", "length_angstrom": 1.480}
{"bond": "C4-C5", "length_angstrom": 1.531}
{"bond": "C4-C6", "length_angstrom": 1.527}
{"bond": "C4-C7", "length_angstrom": 1.541}
{"bond": "C7-N8", "length_angstrom": 1.455}

{"angle": "C1-N2-C3", "value_degrees": 108.7}
{"angle": "C1-N2-C4", "value_degrees": 114.5}
{"angle": "C3-N2-C4", "value_degrees": 114.0}
{"angle": "N2-C4-C5", "value_degrees": 113.6}
{"angle": "N2-C4-C6", "value_degrees": 109.3}
{"angle": "N2-C4-C7", "value_degrees": 108.1}
{"angle": "C5-C4-C6", "value_degrees": 109.0}
{"angle": "C5-C4-C7", "value_degrees": 108.3}
{"angle": "C6-C4-C7", "value_degrees": 108.4}
{"angle": "C4-C7-N8", "value_degrees": 116.1}

## CC(C)(C[C@H]1CCNN[C@@H]2NCCC[C@H]12)[C@H]1CCO1

{"bond": "C1-C2", "length_angstrom": 1.528}
{"bond": "C2-C3", "length_angstrom": 1.528}
{"bond": "C2-C4", "length_angstrom": 1.542}
{"bond": "C4-C5", "length_angstrom": 1.539}
{"bond": "C5-C6", "length_angstrom": 1.538}
{"bond": "C6-C7", "length_angstrom": 1.529}
{"bond": "C7-N8", "length_angstrom": 1.461}
{"bond": "N8-N9", "length_angstrom": 1.425}
{"bond": "N9-C10", "length_angstrom": 1.473}
{"bond": "C10-N11", "length_angstrom": 1.451}
{"bond": "N11-C12", "length_angstrom": 1.460}
{"bond": "C12-C13", "length_angstrom": 1.518}
{"bond": "C13-C14", "length_angstrom": 1.523}
{"bond": "C14-C15", "length_angstrom": 1.530}
{"bond": "C2-C16", "length_angstrom": 1.522}
{"bond": "C16-C17", "length_angstrom": 1.539}
{"bond": "C17-C18", "length_angstrom": 1.532}
{"bond": "C18-O19", "length_angstrom": 1.444}
{"bond": "C15-C5", "length_angstrom": 1.542}
{"bond": "O19-C16", "length_angstrom": 1.452}
{"bond": "C15-C10", "length_angstrom": 1.533}

{"angle": "C1-C2-C3", "value_degrees": 109.5}
{"angle": "C1-C2-C4", "value_degrees": 107.1}
{"angle": "C1-C2-C16", "value_degrees": 111.1}
{"angle": "C3-C2-C4", "value_degrees": 111.0}
{"angle": "C3-C2-C16", "value_degrees": 107.8}
{"angle": "C4-C2-C16", "value_degrees": 110.3}
{"angle": "C2-C4-C5", "value_degrees": 117.1}
{"angle": "C4-C5-C6", "value_degrees": 113.4}
{"angle": "C4-C5-C15", "value_degrees": 111.9}
{"angle": "C6-C5-C15", "value_degrees": 113.5}
{"angle": "C5-C6-C7", "value_degrees": 117.4}
{"angle": "C6-C7-N8", "value_degrees": 113.6}
{"angle": "C7-N8-N9", "value_degrees": 115.9}
{"angle": "N8-N9-C10", "value_degrees": 109.4}